Relaxed molecules: computed positions (pm); atoms in the order of the SMILES, hydrogens last

# FC(F)(F)Oc1ccco1

atom x y z
F1 -96.9 333.2 -13.0
C2 -21.6 225.5 -19.0
F3 79.3 238.9 66.6
F4 30.4 216.2 -140.9
O5 -100.7 119.8 11.2
C6 -42.7 -3.4 10.6
C7 81.2 -51.7 -13.3
C8 67.7 -193.8 4.7
C9 -61.3 -216.9 37.3
O10 -131.1 -99.0 41.3
H11 168.9 4.1 -39.6
H12 145.0 -267.8 -5.8
H13 -118.1 -305.1 59.8

Aromatic bonds: C6:C7, C6:O10, C7:C8, C8:C9, C9:O10

Angles: F1–C2–F3 109°, F1–C2–F4 109°, F1–C2–O5 107°, F3–C2–F4 107°, F3–C2–O5 112°, F4–C2–O5 112°, C2–O5–C6 117°, O5–C6–C7 136°, O5–C6–O10 111°, C7–C6–O10 113°, C6–C7–C8 104°, C7–C8–C9 107°, C8–C9–O10 110°, C6–O10–C9 106°

# C=C([SiH3])CO/C=C\[Si](C)(C)C

atom x y z
C1 -53.1 -235.7 -352.6
C2 14.4 -160.5 -264.8
Si3 145.6 -234.1 -153.9
C4 -13.7 -13.3 -253.5
O5 -17.8 29.5 -117.5
C6 -128.1 -11.3 -48.2
C7 -143.2 17.5 81.2
Si8 -20.0 114.4 182.1
C9 144.3 25.4 187.8
C10 4.2 284.0 107.7
C11 -88.8 130.5 355.1
H12 -131.2 -193.7 -415.2
H13 -31.9 -341.1 -365.5
H14 98.6 -242.3 -14.4
H15 267.3 -150.6 -158.2
H16 175.9 -369.6 -203.8
H17 -107.2 13.2 -304.0
H18 67.1 44.3 -298.1
H19 -200.3 -67.4 -106.9
H20 -235.1 -18.7 125.6
H21 133.8 -73.9 231.8
H22 216.6 81.3 247.4
H23 185.0 13.4 87.4
H24 -89.8 339.2 104.5
H25 41.6 275.6 5.6
H26 75.7 342.5 165.6
H27 -185.0 181.9 354.6
H28 -103.6 32.5 400.9
H29 -21.1 187.2 419.1

Double bonds: C1=C2, C6=C7

Angles: C1–C2–Si3 121°, C1–C2–C4 120°, Si3–C2–C4 118°, C2–C4–O5 112°, C4–O5–C6 115°, O5–C6–C7 121°, C6–C7–Si8 124°, C7–Si8–C9 110°, C7–Si8–C10 110°, C7–Si8–C11 108°, C9–Si8–C10 109°, C9–Si8–C11 110°, C10–Si8–C11 110°

C6=C7 Z: O5 and Si8 on the same side